Geometry and vibrations (calculated, isolated molecules, Å, at the energy minimum)

NC/C=C\C1CC1, C6H11N

Harmonic vibrations (cm^-1): 22, 69, 164, 214, 282, 327, 351, 540, 629, 728, 776, 826, 839, 853, 916, 939, 982, 1001, 1054, 1064, 1078, 1111, 1132, 1152, 1175, 1205, 1227, 1252, 1323, 1366, 1403, 1456, 1472, 1512, 1514, 1658, 1703, 3021, 3058, 3140, 3141, 3144, 3148, 3168, 3228, 3241, 3502, 3590
Zero-point energy: 422.9 kJ/mol
Entropy at 298.15 K (vibrations below 60 cm^-1 counted as 60): 366.9 J/(mol K)
Rotational constants (GHz): 5.655, 1.446, 1.268

18
NC/C=C\C1CC1
H 0.8676 0.9167 2.2291
H 1.3101 3.0528 0.9635
H -2.2457 -1.5176 -0.1085
H -0.9311 -3.4065 0.3555
H -0.8669 -0.9926 0.8502
C -0.2468 0.7190 -1.0751
C -0.7564 -0.5076 -1.2219
H -0.0193 1.2874 -1.9706
N -0.6090 -2.7619 -0.3535
H 0.4003 -2.7355 -0.2878
C 1.0560 0.8509 1.1684
H 1.5884 -0.0334 0.8503
C -1.1572 -1.4246 -0.1111
H -0.9032 -0.9016 -2.2209
H 2.0234 2.0800 -0.4022
C 1.3170 2.1244 0.4141
H -0.8439 1.8532 0.6964
C 0.0168 1.3968 0.2242

C/N=C(/Cc1ccc([N+](=O)[O-])cc1)OC(C)=O, C11H12N2O4

Harmonic vibrations (cm^-1): 7, 23, 38, 55, 65, 77, 95, 131, 151, 173, 199, 256, 270, 299, 338, 374, 390, 416, 419, 492, 528, 536, 584, 630, 639, 669, 685, 723, 772, 816, 839, 851, 872, 888, 901, 963, 984, 997, 1032, 1036, 1052, 1069, 1121, 1127, 1134, 1138, 1196, 1197, 1207, 1229, 1269, 1326, 1340, 1353, 1387, 1409, 1440, 1449, 1476, 1479, 1486, 1492, 1517, 1535, 1585, 1651, 1656, 1762, 1826, 3034, 3061, 3065, 3113, 3132, 3136, 3141, 3184, 3187, 3193, 3235, 3236
Zero-point energy: 585.2 kJ/mol
Entropy at 298.15 K (vibrations below 60 cm^-1 counted as 60): 549.7 J/(mol K)
Rotational constants (GHz): 0.951, 0.257, 0.244

29
C/N=C(/Cc1ccc([N+](=O)[O-])cc1)OC(C)=O
H 1.2789 -0.9842 -3.3129
C -2.6259 -0.0957 0.5829
C 1.7344 -1.0001 -2.3297
O -3.7347 -3.4581 0.3389
H 3.0133 3.8325 -0.6225
H -1.5063 -3.2500 1.1554
C -2.5989 -1.4796 0.6694
C -1.4821 -2.1732 1.1045
H -3.5172 0.4001 0.2329
N 1.7366 2.5209 0.3400
C 2.3724 2.9922 -0.8746
H 2.8184 -0.9676 -2.4069
H -1.4802 1.6893 0.8677
N -3.7947 -2.2382 0.2824
H 2.9623 2.2282 -1.3835
O 1.9356 0.2767 -0.3662
C 1.5364 1.2965 0.5186
H 1.6059 0.0812 2.2496
H 1.4640 -1.9199 -1.8135
H 0.5276 -1.9684 1.8108
C 1.2373 0.1660 -1.5350
C -0.3551 -1.4465 1.4672
C -1.4901 0.6107 0.9466
H 1.5976 3.3433 -1.5543
O 0.3468 0.9073 -1.8393
O -4.7770 -1.6047 -0.0733
C -0.3481 -0.0552 1.3946
H 0.6536 1.5647 2.4039
C 0.8892 0.7316 1.7461

COc1c(Cl)cnc(O)c1C, C7H8ClNO2

Harmonic vibrations (cm^-1): 73, 102, 109, 133, 157, 191, 223, 294, 334, 342, 364, 400, 498, 528, 534, 584, 619, 710, 746, 790, 881, 934, 970, 1042, 1066, 1119, 1181, 1185, 1216, 1255, 1286, 1309, 1353, 1418, 1455, 1474, 1497, 1499, 1502, 1510, 1514, 1629, 1645, 3030, 3051, 3106, 3114, 3156, 3161, 3198, 3786
Zero-point energy: 378.5 kJ/mol
Entropy at 298.15 K (vibrations below 60 cm^-1 counted as 60): 430.0 J/(mol K)
Rotational constants (GHz): 1.472, 0.812, 0.545

19
COc1c(Cl)cnc(O)c1C
C 0.7262 -0.3676 0.0720
C -1.2077 1.2916 -1.9356
H -1.1333 2.0715 -2.6860
H 2.7174 -0.6620 -0.6374
H -1.6558 0.0541 3.0459
N -0.1276 -1.0738 2.2239
C -0.1827 0.6803 0.0623
Cl -2.1776 2.1486 1.1914
C 0.6892 -1.2040 1.1968
H 1.5052 -1.5679 -1.5185
H 1.4020 -2.6926 2.0588
C -1.0562 0.8395 1.1493
H -1.0385 0.3167 -2.3959
H 1.6514 0.1823 -1.7718
H -2.1954 1.3157 -1.4765
O 1.5645 -2.2325 1.2274
O -0.1918 1.5663 -0.9704
C 1.7046 -0.6124 -1.0339
C -0.9939 -0.0539 2.1982

CN(C)CNS(=O)(=O)CS, C4H12N2O2S2

Harmonic vibrations (cm^-1): 42, 71, 89, 124, 167, 226, 236, 253, 272, 300, 323, 347, 371, 410, 437, 461, 522, 563, 606, 720, 760, 813, 857, 871, 994, 1044, 1056, 1070, 1115, 1133, 1157, 1192, 1206, 1240, 1263, 1307, 1333, 1393, 1415, 1423, 1444, 1463, 1476, 1496, 1497, 1507, 1514, 1520, 2704, 2950, 2955, 2971, 3079, 3085, 3085, 3127, 3130, 3134, 3156, 3601
Zero-point energy: 467.0 kJ/mol
Entropy at 298.15 K (vibrations below 60 cm^-1 counted as 60): 451.7 J/(mol K)
Rotational constants (GHz): 1.299, 0.789, 0.591

22
CN(C)CNS(=O)(=O)CS
O -3.1130 1.3696 0.1705
H -2.8242 0.3575 2.5747
N -0.7139 1.3310 -0.3295
O -2.2282 -0.0756 -1.6604
C 1.9920 -1.0058 -1.2020
C 0.4628 0.8020 -0.9873
H 1.0619 0.5848 1.5829
H 2.8142 -0.3539 -1.5324
H 1.1673 1.6389 -1.0931
C -1.9447 -0.8613 0.7766
N 1.0709 -0.3271 -0.3038
S -1.6835 -0.3352 2.4748
H 1.4533 -1.3586 -2.0793
H -0.5889 1.8585 0.5210
H 2.4244 -1.8641 -0.6922
S -2.1125 0.5010 -0.3600
H -1.0674 -1.4231 0.4628
H 2.1769 -0.7646 1.4115
H 0.1575 0.4800 -1.9797
H -2.8470 -1.4585 0.6638
H 2.5810 0.8022 0.6793
C 1.7612 0.1025 0.9020

O=C=CCc1ccc(C(F)(F)F)cc1, C10H7F3O

Harmonic vibrations (cm^-1): 6, 22, 38, 82, 138, 184, 198, 243, 309, 357, 403, 412, 425, 503, 527, 541, 584, 597, 632, 646, 654, 743, 767, 830, 848, 858, 910, 976, 995, 1037, 1045, 1092, 1128, 1140, 1177, 1204, 1205, 1221, 1231, 1301, 1339, 1359, 1362, 1430, 1448, 1484, 1559, 1630, 1669, 2187, 3040, 3082, 3179, 3189, 3208, 3210, 3211
Zero-point energy: 387.5 kJ/mol
Entropy at 298.15 K (vibrations below 60 cm^-1 counted as 60): 466.2 J/(mol K)
Rotational constants (GHz): 1.988, 0.268, 0.250

21
O=C=CCc1ccc(C(F)(F)F)cc1
C -1.3618 1.8933 0.1556
H -2.6324 1.1234 1.8628
C 0.3804 0.1817 0.8245
F 1.3576 -3.8392 -0.6666
H 1.8802 -1.2834 1.2821
H -0.7652 2.7970 0.0163
H 0.4205 0.6400 1.8032
C -0.4988 0.6851 -0.1329
F 2.2754 -2.8034 -2.3124
F 3.1373 -2.6775 -0.3408
O -1.4185 3.6725 3.1855
C -1.9540 1.8994 1.5411
C 1.1971 -0.9028 0.5369
C 0.2623 -1.0122 -1.6820
C -0.5496 0.0751 -1.3844
H -1.2308 0.4536 -2.1351
H 0.2169 -1.4773 -2.6558
H -2.1615 1.9378 -0.5849
C 1.1376 -1.4980 -0.7188
C -1.6733 2.8367 2.4178
C 1.9806 -2.7017 -1.0120

CN(c1ccccc1)[C@H]1CNCC[C@H]2CCNC[C@@H]21, C16H25N3

Harmonic vibrations (cm^-1): 29, 40, 50, 102, 113, 162, 169, 206, 211, 226, 284, 289, 321, 331, 351, 364, 376, 409, 420, 434, 457, 474, 497, 529, 549, 570, 599, 625, 683, 708, 753, 768, 789, 791, 834, 836, 855, 870, 879, 900, 918, 950, 959, 978, 988, 994, 1007, 1012, 1024, 1030, 1041, 1054, 1088, 1103, 1109, 1127, 1138, 1151, 1163, 1167, 1174, 1181, 1194, 1211, 1217, 1222, 1246, 1258, 1280, 1290, 1304, 1311, 1326, 1335, 1343, 1355, 1365, 1367, 1374, 1386, 1393, 1394, 1400, 1408, 1420, 1436, 1467, 1472, 1482, 1482, 1486, 1489, 1489, 1496, 1501, 1502, 1506, 1525, 1537, 1623, 1650, 2932, 2948, 2983, 2985, 2995, 3000, 3013, 3021, 3022, 3055, 3059, 3062, 3074, 3081, 3083, 3084, 3091, 3153, 3178, 3184, 3198, 3209, 3222, 3506, 3542
Zero-point energy: 1043.3 kJ/mol
Entropy at 298.15 K (vibrations below 60 cm^-1 counted as 60): 537.2 J/(mol K)
Rotational constants (GHz): 0.650, 0.240, 0.195

44
CN(c1ccccc1)[C@H]1CNCC[C@H]2CCNC[C@@H]21
N -0.2077 2.3769 -1.1995
C -0.2722 3.3589 -0.1278
N -1.0941 -0.9768 3.1513
C 1.3611 -3.0207 -3.7015
H 0.7100 -0.9601 2.1691
C 2.3430 -3.6559 -2.9578
C -0.3536 -0.9329 1.9033
H -2.2255 1.5404 2.9595
H 3.1871 -3.8637 -0.9921
C -1.0038 2.8319 1.0902
H 0.7349 3.6913 0.1707
C -0.8413 0.2307 3.9245
C 0.3223 0.1084 -0.2174
C 0.5030 -2.0940 -3.1130
H 0.6470 1.7647 1.9939
H -0.9025 2.3812 3.7500
H 1.2396 -0.3453 0.1567
C 2.4451 -3.3634 -1.5993
H 0.0032 2.8494 -2.0668
C -1.1465 1.5014 3.1492
H 0.2130 0.2153 4.2162
N -0.2742 -0.8846 -1.1262
C 0.8077 1.3628 -0.9535
H -2.0856 -1.0531 2.9574
C -0.4219 1.6035 1.7988
H -1.0568 3.6448 1.8207
H -0.2409 -1.6126 -3.7279
H -2.0028 0.2475 -1.3453
H -1.9420 -1.2274 -2.3241
H -2.0334 2.5987 0.8029
C 0.6054 -1.7827 -1.7509
C -0.5929 0.2962 1.0083
H -0.5643 -1.8336 1.3268
C 1.5912 -2.4510 -1.0023
H 1.6694 -2.2795 0.0617
H -1.0236 0.2148 -2.8006
H -1.4283 0.1936 4.8422
H 3.0103 -4.3690 -3.4191
H 1.6472 1.7893 -0.3849
H 1.2576 -3.2337 -4.7567
C -1.3607 -0.3866 -1.9483
H -0.8056 4.2338 -0.5012
H 1.2170 1.0270 -1.9091
H -1.6350 0.2642 0.6719